Computed deprotonation enthalpies (gas phase, 298.15 K, ±1.9 kJ/mol):

CS(=O)(=O)C=NCF

ion formed,atom,deprotonation enthalpy (kJ/mol)
[CH2-]S(=O)(=O)C=NCF,C,1480

CS(=O)(=O)CN=CCO

ion formed,atom,deprotonation enthalpy (kJ/mol)
CS(=O)(=O)[CH-]N=CCO,C,1482
CS(=O)(=O)CN=CC[O-],O,1484
[CH2-]S(=O)(=O)CN=CCO,C,1511

CS(=O)(=O)CN=CN

ion formed,atom,deprotonation enthalpy (kJ/mol)
CS(=O)(=O)CN=C[NH-],N,1464
[CH2-]S(=O)(=O)CN=CN,C,1525
CS(=O)(=O)[CH-]N=CN,C,1527

CS(=O)C=NCS(C)=O

ion formed,atom,deprotonation enthalpy (kJ/mol)
CS(=O)C=N[CH-]S(C)=O,C,1446
[CH2-]S(=O)C=NCS(C)=O,C,1504
[CH2-]S(=O)CN=CS(C)=O,C,1514

CS(=O)CN=CO

ion formed,atom,deprotonation enthalpy (kJ/mol)
CS(=O)CN=C[O-],O,1410
[CH2-]S(=O)CN=CO,C,1512
CS(=O)[CH-]N=CO,C,1515